## Bonds broken and formed (calculated, isolated molecules, 298.15 K, bond dissociation enthalpies in kJ/mol, ±3 kJ/mol)

CCC(=O)ON=CC(=O)OC + chlorine, ClCl → CCC(=O)ON=CC(=O)OCCl + hydrogen chloride, Cl
Broken: C-H in CCC(=O)ON=CC(=O)OC 417, Cl-Cl in chlorine, ClCl 242
Formed: C-Cl in CCC(=O)ON=CC(=O)OCCl 342, H-Cl in hydrogen chloride, Cl 431
ΔH = 659 - 773 = -114 kJ/mol

COC(=O)COC(=O)OCc1ccc(C#N)cc1 + methane, C → CC(=O)OCc1ccc(C#N)cc1 + COC(=O)CO
Broken: C-O in COC(=O)COC(=O)OCc1ccc(C#N)cc1 437, C-H in methane, C 438
Formed: C-C in CC(=O)OCc1ccc(C#N)cc1 397, O-H in COC(=O)CO 460
ΔH = 875 - 857 = 18 kJ/mol